Distorted molecules: calculated positions (Å) and forces (kJ/mol/Å, ±0.9); atoms in the order of the SMILES, hydrogens last

# C/N=C(/CCCl)C(N)=O

Energy above the relaxed shape: 200.2 kJ/mol

Positions:
C1 -1.497 -0.383 -2.038
N2 -0.111 -0.402 -1.602
C3 0.158 -0.432 -0.362
C4 1.398 -0.535 0.356
C5 1.947 0.542 1.124
Cl6 1.684 2.195 0.481
C7 -0.876 -0.469 0.748
N8 -1.416 0.730 1.072
O9 -1.170 -1.515 1.296
H10 -2.233 -0.443 -1.234
H11 -1.663 0.530 -2.608
H12 -1.646 -1.221 -2.716
H13 1.750 -1.488 0.557
H14 2.226 -0.428 -0.784
H15 1.337 0.463 2.021
H16 2.994 0.483 1.399
H17 -2.044 0.773 1.855
H18 -1.031 1.579 0.697

Forces:
C1 1.8 3.3 7.9
N2 83.9 -6.9 14.6
C3 -282.3 -1.4 118.9
C4 535.9 61.2 -807.2
C5 -74.7 128.9 266.8
Cl6 -1.8 -33.4 -13.5
C7 -110.7 9.7 -43.3
N8 -0.6 6.5 8.9
O9 3.2 -4.5 11.5
H10 1.7 -0.7 1.2
H11 2.0 -0.3 -0.3
H12 2.8 0.7 1.3
H13 3.5 -181.9 121.1
H14 -183.4 -41.7 248.7
H15 31.2 89.0 81.6
H16 -10.5 -30.0 -24.4
H17 1.2 3.2 6.3
H18 -3.4 -1.6 0.1

# C#CC[C@H]1C(=O)N[C@@H]1CN

Energy above the relaxed shape: 504.4 kJ/mol

Positions:
C1 -0.838 -3.279 -0.137
C2 -1.225 -2.327 -0.382
C3 -1.765 -0.876 -0.639
C4 -0.710 0.092 -0.980
C5 -1.003 1.569 -0.860
O6 -1.751 2.144 -1.761
N7 -0.380 1.701 0.282
C8 0.155 0.462 0.400
C9 1.662 0.373 0.467
N10 2.216 1.036 1.371
H11 -0.390 -4.316 0.049
H12 -2.416 -0.561 0.090
H13 -2.321 -0.854 -1.610
H14 0.082 -0.259 -1.624
H15 -0.024 2.711 0.668
H16 -0.204 0.086 1.347
H17 1.897 0.908 -0.458
H18 1.974 -0.635 0.282
H19 2.047 0.592 2.320
H20 3.287 1.320 1.373

Forces:
C1 946.4 -2291.6 536.2
C2 -927.8 2318.3 -527.7
C3 73.6 -323.1 -365.0
C4 344.5 -14.1 418.8
C5 -443.6 -23.3 -673.0
O6 290.2 -58.3 409.6
N7 56.0 887.8 129.9
C8 63.8 -318.9 135.5
C9 -333.0 -334.8 -972.9
N10 609.2 522.6 1073.1
H11 -107.5 234.9 -32.6
H12 -119.9 64.6 180.4
H13 -29.2 -68.8 81.7
H14 -40.1 11.4 -92.3
H15 -107.9 -338.0 -83.0
H16 -48.9 -110.8 22.6
H17 33.4 -30.5 -72.2
H18 2.3 -116.2 1.6
H19 49.5 97.6 -118.5
H20 -311.1 -109.0 -52.3